Conformers (calculated, isolated molecules, atoms numbered as in the SMILES, hydrogens last, ±0.4 kJ/mol)

C[S@](=O)[C@H](F)C[SiH3]

conformer,shape,relative energy (kJ/mol)
1,C1-S2-C4-F5 -62°; S2-C4-C6-Si7 -62°,0.0
2,C1-S2-C4-F5 -65°; S2-C4-C6-Si7 -180°,1.5
3,C1-S2-C4-F5 -163°; S2-C4-C6-Si7 161°,6.1
4,C1-S2-C4-F5 47°; S2-C4-C6-Si7 180°,10.2
5,C1-S2-C4-F5 53°; S2-C4-C6-Si7 -52°,10.7

COc1ccc([C@H]2C=C([SiH3])C2)cc1

conformer,shape,relative energy (kJ/mol)
1,C1-O2-C3-C4 -180°; C5-C6-C7-C8 -42°,0.0
2,C1-O2-C3-C4 179°; C5-C6-C7-C8 137°,0.6

CN1CCN(CO)CC1

conformer,shape,relative energy (kJ/mol)
1,C4-N5-C6-O7 69°; N5-C6-O7-H19 53°; C1 on N2 equatorial; C6 on N5 equatorial,0.0
2,C4-N5-C6-O7 -64°; N5-C6-O7-H19 177°; C1 on N2 equatorial; C6 on N5 equatorial,4.9
3,C4-N5-C6-O7 168°; N5-C6-O7-H19 148°; C1 on N2 equatorial; C6 on N5 equatorial,12.7
4,C4-N5-C6-O7 68°; N5-C6-O7-H19 -179°; C1 on N2 axial; C6 on N5 axial,29.8
5,C4-N5-C6-O7 73°; N5-C6-O7-H19 -75°; C1 on N2 axial; C6 on N5 axial,29.9